## Bond strengths, calculated (isolated molecules, 298.15 K, machine-learned potential, ±2 kJ/mol)

### CC(=O)OC1COC1=O

bond  radicals formed            bond dissociation enthalpy (kJ/mol)
C-C   [CH3] + O=[C]OC1COC1=O     406
C-O   C[C]=O + [O]C1COC1=O       406
C-O   CC([O])=O + O=C1[CH]CO1    356
C-H   [CH2]C(=O)OC1COC1=O + [H]  412
C-H   CC(=O)O[C]1COC1=O + [H]    400
C-H   CC(=O)OC1[CH]OC1=O + [H]   428

### CC1COC1=O

bond  radicals formed      bond dissociation enthalpy (kJ/mol)
C-C   [CH3] + O=C1[CH]CO1  378
C-H   [CH2]C1COC1=O + [H]  425
C-H   C[C]1COC1=O + [H]    401
C-H   CC1[CH]OC1=O + [H]   424

### CCC1COC1=O

bond  radicals formed        bond dissociation enthalpy (kJ/mol)
C-C   [CH3] + [CH2]C1COC1=O  375
C-C   [CH2]C + O=C1[CH]CO1   374
C-H   [CH2]CC1COC1=O + [H]   425
C-H   C[CH]C1COC1=O + [H]    411
C-H   CC[C]1COC1=O + [H]     404
C-H   CCC1[CH]OC1=O + [H]    424

### COC(=O)C1COC1=O

bond  radicals formed            bond dissociation enthalpy (kJ/mol)
C-O   [CH3] + [O]C(=O)C1COC1=O   379
C-O   C[O] + O=[C]C1COC1=O       427
C-C   CO[C]=O + O=C1[CH]CO1      381
C-H   [CH2]OC(=O)C1COC1=O + [H]  419
C-H   COC(=O)[C]1COC1=O + [H]    407
C-H   COC(=O)C1[CH]OC1=O + [H]   430

### COc1ccc(C2COC2=O)cc1

bond  radicals formed                 bond dissociation enthalpy (kJ/mol)
C-O   [CH3] + [O]c1ccc(C2COC2=O)cc1   274
C-O   C[O] + O=C1OCC1c1cc[c]cc1       428
C-C   COc1cc[c]cc1 + O=C1[CH]CO1      433
C-H   [CH2]Oc1ccc(C2COC2=O)cc1 + [H]  409
C-H   COc1[c]cc(C2COC2=O)cc1 + [H]    472
C-H   COc1c[c]c(C2COC2=O)cc1 + [H]    471
C-H   COc1ccc([C]2COC2=O)cc1 + [H]    352
C-H   COc1ccc(C2[CH]OC2=O)cc1 + [H]   425

### CS(=O)C1COC1=O

bond  radicals formed           bond dissociation enthalpy (kJ/mol)
C-S   [CH3] + O=[S]C1COC1=O     233
C-S   C[S]=O + O=C1[CH]CO1      217
C-H   [CH2]S(=O)C1COC1=O + [H]  429
C-H   CS(=O)[C]1COC1=O + [H]    412
C-H   CS(=O)C1[CH]OC1=O + [H]   426